# Electron affinities of radicals, computed (gas phase, 298.15 K, ±0.02 eV)

| radical | anion | electron affinity (eV) |
| --- | --- | --- |
| CN(C)C=CC=N[S] | CN(C)C=CC=N[S-] | 1.712 |
| CCN=CC=C[NH] | CCN=CC=C[NH-] | 2.030 |
| CN(C)N=CC=CC[O] | CN(C)N=CC=CC[O-] | 2.145 |
| COC(=O)C=CC=N[CH]C#N | COC(=O)C=CC=N[CH-]C#N | 2.644 |
| COC(=O)C=CC=N[CH]C(=O)O | COC(=O)C=CC=N[CH-]C(=O)O | 2.680 |
| COC(=O)C=CC=NCC([O])=O | COC(=O)C=CC=NCC(=O)[O-] | 3.843 |